Computed bonds broken and formed (gas phase, 298.15 K, bond dissociation enthalpies in kJ/mol, ±1.9 kJ/mol)

[N-]=[N+]=NCCCCl + S → [N-]=[N+]=NCCS + CCl
Broken: C-C in [N-]=[N+]=NCCCCl 376.8, S-H in S 380.5
Formed: C-S in [N-]=[N+]=NCCS 316.6, C-H in CCl 414.8
ΔH = 757.3 - 731.4 = 25.9 kJ/mol

CC(C)CC(N)C#N + [H][H] → CC(C)C + N#CCN
Broken: C-C in CC(C)CC(N)C#N 310.5, H-H in [H][H] 435.4
Formed: C-H in CC(C)C 425.8, C-H in N#CCN 350.9
ΔH = 745.9 - 776.7 = -30.8 kJ/mol